**Tautomeric equilibria, computed (gas phase, 298.15 K, ±0.4 kcal/mol)**

tautomer A: tautomer B | ΔH (A to B) (kcal/mol) | ΔG (A to B) (kcal/mol)
C#CCC=NCC=C(O)O: C#CCC=NCCC(=O)O | -22.1 | -22.1
OC(Cl)=C(O)OCBr: O=C(OCBr)C(O)Cl | -26.5 | -26.1
O=C(Cl)C(O)OCBr: O=C(OCBr)C(O)Cl | -7.1 | -7.1
C=C(O)NCC(C)(C)C: CC(=O)NCC(C)(C)C | -25.3 | -26.0
CC(O)=NCC(C)(C)C: CC(=O)NCC(C)(C)C | -13.7 | -14.4
CCC=C(O)C(C)=O: CCCC(=O)C(C)=O | -1.8 | -2.5
C=C(O)C(O)=CCC: CCCC(=O)C(C)=O | -18.8 | -19.8
C=CCC(=O)C(C)O: CCCC(=O)C(C)=O | -12.3 | -13.2
C=C(O)C(O)C=CC: CCCC(=O)C(C)=O | -23.0 | -24.0
OCC=CC(O)=CC(F)(F)F: O=C(C=CCO)CC(F)(F)F | -7.0 | -7.3
OCC=C1NC=C(Br)S1: OCCc1ncc(Br)s1 | -21.0 | -20.5